Enthalpies of isomers, calculated (gas phase, 298.15 K):

C7H13NO (±0.8 kJ/mol)

| isomer | relative enthalpy (kJ/mol) |
| --- | --- |
| C[C@@]12CCC[C@H]1OCN2 | 75 |
| C[C@@]12CCC[C@@H]1OCN2 | 0 |

C15H12ClF (±3 kJ/mol)

| isomer | relative enthalpy (kJ/mol) |
| --- | --- |
| Fc1ccc(/C=C/Cc2ccc(Cl)cc2)cc1 | 4 |
| Fc1ccc(C/C=C/c2ccc(Cl)cc2)cc1 | 3 |
| FCc1cccc(/C=C/c2ccc(Cl)cc2)c1 | 0 |

C9H13NO2 (±0.9 kJ/mol)

| isomer | relative enthalpy (kJ/mol) |
| --- | --- |
| C=C/C=C/N[C@@H](C=C)OC(C)=O | 1 |
| C=C/C=C\N[C@@H](C=C)OC(C)=O | 0 |